**Electron affinities of radicals, computed (isolated molecules, 298.15 K, ±0.5 kcal/mol)**

| radical | anion | electron affinity (kcal/mol) |
| --- | --- | --- |
| O=C(O)[C]1CCN(S)C1 | O=C(O)[C-]1CCN(S)C1 | 41.7 |
| O=C(O)C1CCN([S])C1 | O=C(O)C1CCN([S-])C1 | 47.0 |
| [CH2]S(=O)(=O)CON=O | [CH2-]S(=O)(=O)CON=O | 61.1 |
| [C]#CCCN=C | [C-]#CCCN=C | 69.5 |
| [O]C(=O)C1CCN(S)C1 | O=C([O-])C1CCN(S)C1 | 84.3 |